# Geometry and vibrations of CC(=O)N[C@]12CCCN[C@@H]1CCN2, C9H17N3O, calculated (isolated molecules, Å, at the energy minimum)

30
CC(=O)N[C@]12CCCN[C@@H]1CCN2
C -0.397 -0.530 0.204
C 0.997 -0.917 -1.812
C -1.761 -0.278 -0.416
H 2.732 -1.104 -3.022
H -2.311 1.942 1.280
C -1.897 1.222 -0.705
H -0.060 -2.522 0.060
C -1.545 2.088 0.504
H 1.912 -1.980 1.151
H 1.030 -0.086 3.162
C -0.226 0.356 1.433
H 1.913 0.277 1.679
H -2.519 -0.602 0.300
C 0.987 -1.707 1.665
N -0.194 -1.831 0.787
H 1.026 0.779 -0.656
N 0.666 -0.159 -0.743
H -1.551 3.140 0.223
C 1.028 -0.216 2.081
C 2.030 -0.324 -2.740
H 0.020 2.347 1.799
N -0.210 1.747 1.018
H -2.917 1.450 -1.015
H -1.092 0.137 2.073
H 2.566 0.513 -2.298
H 1.527 0.015 -3.644
O 0.496 -2.014 -2.029
H -1.882 -0.865 -1.326
H 0.873 -2.367 2.523
H -1.243 1.492 -1.535

Harmonic vibrations (cm^-1): 46, 71, 91, 120, 132, 192, 227, 256, 323, 333, 382, 398, 451, 484, 507, 548, 582, 623, 631, 651, 689, 799, 813, 860, 867, 879, 904, 935, 947, 951, 987, 997, 1030, 1060, 1062, 1078, 1091, 1132, 1163, 1164, 1181, 1196, 1220, 1234, 1254, 1262, 1284, 1290, 1307, 1341, 1365, 1372, 1379, 1395, 1404, 1418, 1450, 1474, 1482, 1488, 1495, 1497, 1504, 1511, 1533, 1537, 1719, 2958, 2973, 3024, 3048, 3052, 3054, 3068, 3087, 3090, 3094, 3110, 3119, 3133, 3154, 3526, 3542, 3592
Zero-point energy: 704 kJ/mol
Entropy at 298.15 K (vibrations below 60 cm^-1 counted as 60): 453.1 J/(mol K)
Rotational constants (GHz): 1.068, 0.760, 0.603